**Bond strengths (computed, isolated molecules, 298.15 K, from a machine-learned potential, ±0.7 kcal/mol)**

**CC(C)C12CCCC1(N(CN)c1cccc(Br)c1)CCOC2**

bond: radicals formed; bond dissociation enthalpy (kcal/mol)
C-C: [CH3] (methyl radical) + C[CH]C12CCCC1(N(CN)c1cccc(Br)c1)CCOC2; 83.8
C-C: C[CH]C (isopropyl radical) + NCN(c1cccc(Br)c1)C12CCC[C]1COCC2; 74.4
C-N: CC(C)C12CCC[C]1CCOC2 + NC[N]c1cccc(Br)c1; 54.9
C-N: CC(C)C12CCCC1([N]c1cccc(Br)c1)CCOC2 + [CH2]N; 59.5
C-N: [CH2]N(c1cccc(Br)c1)C12CCCC1(C(C)C)COCC2 + [NH2] (amino radical); 77.2
C-N: CC(C)C12CCCC1([N]CN)CCOC2 + Brc1c[c]ccc1; 85.7
C-Br: CC(C)C12CCCC1(N(CN)c1c[c]ccc1)CCOC2 + [Br] (bromine atom); 80.8
C-H: [CH2]C(C)C12CCCC1(N(CN)c1cccc(Br)c1)CCOC2 + [H] (hydrogen atom); 99.9
C-H: C[C](C)C12CCCC1(N(CN)c1cccc(Br)c1)CCOC2 + [H] (hydrogen atom); 91.5
C-H: CC(C)C12[CH]CCC1(N(CN)c1cccc(Br)c1)CCOC2 + [H] (hydrogen atom); 96.5
C-H: CC(C)C12C[CH]CC1(N(CN)c1cccc(Br)c1)CCOC2 + [H] (hydrogen atom); 96.2
C-H: CC(C)C12CC[CH]C1(N(CN)c1cccc(Br)c1)CCOC2 + [H] (hydrogen atom); 94.1
C-H: CC(C)C12CCCC1(N([CH]N)c1cccc(Br)c1)CCOC2 + [H] (hydrogen atom); 89.1
N-H: CC(C)C12CCCC1(N(C[NH])c1cccc(Br)c1)CCOC2 + [H] (hydrogen atom); 99.3
C-H: CC(C)C12CCCC1(N(CN)c1[c]ccc(Br)c1)CCOC2 + [H] (hydrogen atom); 112.4
C-H: CC(C)C12CCCC1(N(CN)c1c[c]cc(Br)c1)CCOC2 + [H] (hydrogen atom); 112.4
C-H: CC(C)C12CCCC1(N(CN)c1cc[c]c(Br)c1)CCOC2 + [H] (hydrogen atom); 113.4
C-H: CC(C)C12CCCC1(N(CN)c1[c]c(Br)ccc1)CCOC2 + [H] (hydrogen atom); 112.8
C-H: CC(C)C12CCCC1(N(CN)c1cccc(Br)c1)[CH]COC2 + [H] (hydrogen atom); 96.6
C-H: CC(C)C12CCCC1(N(CN)c1cccc(Br)c1)C[CH]OC2 + [H] (hydrogen atom); 97.1
C-H: CC(C)C12[CH]OCCC1(N(CN)c1cccc(Br)c1)CCC2 + [H] (hydrogen atom); 94.3

**CC(C)C12CCNC1CC(CCCc1snc3c1NCC3)SC2**

C-C: [CH3] (methyl radical) + C[CH]C12CCNC1CC(CCCc1snc3c1NCC3)SC2; 85.9
C-C: C[CH]C (isopropyl radical) + C(Cc1snc2c1NCC2)CC1CC2NCC[C]2CS1; 82.2
C-C: CC(C)C12CCNC1C[CH]SC2 + [CH2]CCc1snc2c1NCC2; 86.0
C-C: [CH2]C1CC2NCCC2(C(C)C)CS1 + [CH2]Cc1snc2c1NCC2; 92.6
C-C: [CH2]CC1CC2NCCC2(C(C)C)CS1 + [CH2]c1snc2c1NCC2; 78.1
C-C: [CH2]CCC1CC2NCCC2(C(C)C)CS1 + [c]1snc2c1NCC2; 112.1
C-H: [CH2]C(C)C12CCNC1CC(CCCc1snc3c1NCC3)SC2 + [H] (hydrogen atom); 100.6
C-H: C[C](C)C12CCNC1CC(CCCc1snc3c1NCC3)SC2 + [H] (hydrogen atom); 96.1
C-H: CC(C)C12[CH]CNC1CC(CCCc1snc3c1NCC3)SC2 + [H] (hydrogen atom); 97.2
C-H: CC(C)C12C[CH]NC1CC(CCCc1snc3c1NCC3)SC2 + [H] (hydrogen atom); 89.5
N-H: CC(C)C12CC[N]C1CC(CCCc1snc3c1NCC3)SC2 + [H] (hydrogen atom); 92.9
C-H: CC(C)C12CCN[C]1CC(CCCc1snc3c1NCC3)SC2 + [H] (hydrogen atom); 88.8
C-H: CC(C)C12CCNC1[CH]C(CCCc1snc3c1NCC3)SC2 + [H] (hydrogen atom); 99.2
C-H: CC(C)C12CCNC1C[C](CCCc1snc3c1NCC3)SC2 + [H] (hydrogen atom); 91.3
C-H: CC(C)C12CCNC1CC([CH]CCc1snc3c1NCC3)SC2 + [H] (hydrogen atom); 99.1
C-H: CC(C)C12CCNC1CC(C[CH]Cc1snc3c1NCC3)SC2 + [H] (hydrogen atom); 98.1
C-H: CC(C)C12CCNC1CC(CC[CH]c1snc3c1NCC3)SC2 + [H] (hydrogen atom); 85.1
N-H: CC(C)C12CCNC1CC(CCCc1snc3c1[N]CC3)SC2 + [H] (hydrogen atom); 82.4
C-H: CC(C)C12CCNC1CC(CCCc1snc3c1N[CH]C3)SC2 + [H] (hydrogen atom); 94.3
C-H: CC(C)C12CCNC1CC(CCCc1snc3c1NC[CH]3)SC2 + [H] (hydrogen atom); 89.1
C-H: CC(C)C12[CH]SC(CCCc3snc4c3NCC4)CC1NCC2 + [H] (hydrogen atom); 92.8

**CC(C)C12CCOCC1CCCC(Cc1nn[nH]c1[Si](C)(C)C)C2**

C-C: [CH3] (methyl radical) + C[CH]C12CCOCC1CCCC(Cc1nn[nH]c1[Si](C)(C)C)C2; 82.9
C-C: C[CH]C (isopropyl radical) + C[Si](C)(C)c1[nH]nnc1CC1CCCC2COCC[C]2C1; 76.9
C-C: CC(C)C12C[CH]CCCC1COCC2 + [CH2]c1nn[nH]c1[Si](C)(C)C; 77.2
C-C: [CH2]C1CCCC2COCCC2(C(C)C)C1 + C[Si](C)(C)c1[c]nn[nH]1; 112.2
C-Si: CC(C)C12CCOCC1CCCC(Cc1[c][nH]nn1)C2 + C[Si](C)C; 116.1
C-Si: CC(C)C12CCOCC1CCCC(Cc1nn[nH]c1[Si](C)C)C2 + [CH3] (methyl radical); 91.8
C-H: [CH2]C(C)C12CCOCC1CCCC(Cc1nn[nH]c1[Si](C)(C)C)C2 + [H] (hydrogen atom); 101.0
C-H: C[C](C)C12CCOCC1CCCC(Cc1nn[nH]c1[Si](C)(C)C)C2 + [H] (hydrogen atom); 94.1
C-H: CC(C)C12[CH]COCC1CCCC(Cc1nn[nH]c1[Si](C)(C)C)C2 + [H] (hydrogen atom); 96.8
C-H: CC(C)C12C[CH]OCC1CCCC(Cc1nn[nH]c1[Si](C)(C)C)C2 + [H] (hydrogen atom); 95.5
C-H: CC(C)C12CCO[CH]C1CCCC(Cc1nn[nH]c1[Si](C)(C)C)C2 + [H] (hydrogen atom); 94.7
C-H: CC(C)C12CCOC[C]1CCCC(Cc1nn[nH]c1[Si](C)(C)C)C2 + [H] (hydrogen atom); 95.2
C-H: CC(C)C12CCOCC1[CH]CCC(Cc1nn[nH]c1[Si](C)(C)C)C2 + [H] (hydrogen atom); 96.5
C-H: CC(C)C12CCOCC1C[CH]CC(Cc1nn[nH]c1[Si](C)(C)C)C2 + [H] (hydrogen atom); 96.7
C-H: CC(C)C12CCOCC1CC[CH]C(Cc1nn[nH]c1[Si](C)(C)C)C2 + [H] (hydrogen atom); 94.7
C-H: CC(C)C12CCOCC1CCC[C](Cc1nn[nH]c1[Si](C)(C)C)C2 + [H] (hydrogen atom); 92.5
C-H: CC(C)C12CCOCC1CCCC([CH]c1nn[nH]c1[Si](C)(C)C)C2 + [H] (hydrogen atom); 92.2
N-H: CC(C)C12CCOCC1CCCC(CC1=C([Si](C)(C)C)[N]N=N1)C2 + [H] (hydrogen atom); 104.3
C-H: [CH2][Si](C)(C)c1[nH]nnc1CC1CCCC2COCCC2(C(C)C)C1 + [H] (hydrogen atom); 100.7
C-H: CC(C)C12[CH]C(Cc3nn[nH]c3[Si](C)(C)C)CCCC1COCC2 + [H] (hydrogen atom); 95.0

**CC(C)C1C(C(=O)OC2NCCN2)CN1C#N**

C-C: [CH3] (methyl radical) + C[CH]C1C(C(=O)OC2NCCN2)CN1C#N; 89.7
C-C: C[CH]C (isopropyl radical) + N#CN1[CH]C(C(=O)OC2NCCN2)C1; 90.0
C-C: CC(C)C1[CH]CN1C#N + O=[C]OC1NCCN1; 94.2
C-O: CC(C)C1C([C]=O)CN1C#N + [O]C1NCCN1; 101.1
C-O: CC(C)C1C(C([O])=O)CN1C#N + [CH]1NCCN1; 93.6
C-N: CC(C)C1[N]CC1C(=O)OC1NCCN1 + [C]#N; 110.5
C-H: [CH2]C(C)C1C(C(=O)OC2NCCN2)CN1C#N + [H] (hydrogen atom); 102.4
C-H: C[C](C)C1C(C(=O)OC2NCCN2)CN1C#N + [H] (hydrogen atom); 98.4
C-H: CC(C)[C]1C(C(=O)OC2NCCN2)CN1C#N + [H] (hydrogen atom); 95.9
C-H: CC(C)C1[C](C(=O)OC2NCCN2)CN1C#N + [H] (hydrogen atom); 96.9
C-H: CC(C)C1C(C(=O)O[C]2NCCN2)CN1C#N + [H] (hydrogen atom); 95.3
N-H: CC(C)C1C(C(=O)OC2[N]CCN2)CN1C#N + [H] (hydrogen atom); 97.1
C-H: CC(C)C1C(C(=O)OC2N[CH]CN2)CN1C#N + [H] (hydrogen atom); 93.9
C-H: CC(C)C1C(C(=O)OC2NCCN2)[CH]N1C#N + [H] (hydrogen atom); 97.6

**CC(C)C1C(C)C1S(=O)(=O)NP(C)C**

C-C: [CH3] (methyl radical) + C[CH]C1C(C)C1S(=O)(=O)NP(C)C; 88.0
C-C: C[CH]C (isopropyl radical) + CC1[CH]C1S(=O)(=O)NP(C)C; 98.4
C-C: CC(C)C1[CH]C1S(=O)(=O)NP(C)C + [CH3] (methyl radical); 99.3
C-S: CC(C)C1[CH]C1C + CP(C)N[S](=O)=O; 84.7
N-S: CC(C)C1C(C)C1[S](=O)=O + CP(C)[NH]; 66.5
N-P: CC(C)C1C(C)C1S([NH])(=O)=O + C[P]C; 84.0
C-P: C[P]NS(=O)(=O)C1C(C)C1C(C)C + [CH3] (methyl radical); 75.4
C-H: [CH2]C(C)C1C(C)C1S(=O)(=O)NP(C)C + [H] (hydrogen atom); 102.4
C-H: C[C](C)C1C(C)C1S(=O)(=O)NP(C)C + [H] (hydrogen atom); 97.8
C-H: CC(C)[C]1C(C)C1S(=O)(=O)NP(C)C + [H] (hydrogen atom); 105.5
C-H: C[C]1C(C(C)C)C1S(=O)(=O)NP(C)C + [H] (hydrogen atom); 105.1
C-H: [CH2]C1C(C(C)C)C1S(=O)(=O)NP(C)C + [H] (hydrogen atom); 98.9
C-H: CC(C)C1[C](S(=O)(=O)NP(C)C)C1C + [H] (hydrogen atom); 107.4
N-H: CC(C)C1C(C)C1S(=O)(=O)[N]P(C)C + [H] (hydrogen atom); 88.0
C-H: [CH2]P(C)NS(=O)(=O)C1C(C)C1C(C)C + [H] (hydrogen atom); 99.3